## Enthalpies of isomers, computed (isolated molecules, 298.15 K)

### C9H18N2O (±0.2 kcal/mol)

| isomer | enthalpy above the lowest of these (kcal/mol) |
| --- | --- |
| NC[C@H]1CC[C@@H]2CCN[C@H]2[C@H]1O | 0.0 |
| NC[C@H]1CC[C@H]2CCN[C@H]2[C@@H]1O | 0.1 |
| NC[C@H]1CC[C@@H]2CCN[C@H]2[C@@H]1O | 1.8 |
| NC[C@H]1CC[C@H]2CCN[C@@H]2[C@H]1O | 4.3 |

### C13H20N2O3 (±0.8 kcal/mol)

| isomer | enthalpy above the lowest of these (kcal/mol) |
| --- | --- |
| C=C[C@H](C)O[C@@](O)(c1ncccn1)C(C)(C)OC | 0.0 |
| CN(CC(=O)[C@H]1CCO1)c1cc(C(C)(C)C)on1 | 32.0 |

### C5H12N2O2 (±0.4 kcal/mol)

| isomer | enthalpy above the lowest of these (kcal/mol) |
| --- | --- |
| CCNC(=O)[C@H](N)CO | 0.0 |
| C[C@H](N)C(=O)NCCO | 0.5 |
| COC(=O)C[C@H](N)CN | 6.6 |
| CNC(=O)OCN(C)C | 7.3 |
| NCN(C=O)CCCO | 9.4 |
| COCC(=O)NCCN | 15.9 |
| NC[C@]1(N)CCOCO1 | 19.3 |
| N=C(CN)OCCCO | 21.0 |
| CO/C(CCO)=N/CN | 26.4 |
| OC[C@H]1CN[C@@H](NO)C1 | 51.3 |
| NC[C@H](CCCO)N=O | 66.9 |
| C[C@H](CCN)C[N+](=O)[O-] | 69.1 |

### C6H9NO (±0.18 kcal/mol)

| isomer | enthalpy above the lowest of these (kcal/mol) |
| --- | --- |
| C/C=C(\O)CCC#N | 0.0 |
| C/C=C(/O)CCC#N | 1.0 |